Computed conformers of C=CC/C=C\c1ccco1 (isolated molecules, atoms numbered as in the SMILES, hydrogens last, ±0.4 kJ/mol):

| conformer | shape | relative energy (kJ/mol) |
| --- | --- | --- |
| 1 | C1-C2-C3-C4 9°; C2-C3-C4-C5 -93°; C4-C5-C6-C7 23° | 0.00 |
| 2 | C1-C2-C3-C4 -117°; C2-C3-C4-C5 -92°; C4-C5-C6-C7 -172° | 0.90 |
| 3 | C1-C2-C3-C4 113°; C2-C3-C4-C5 112°; C4-C5-C6-C7 177° | 1.65 |
| 4 | C1-C2-C3-C4 -11°; C2-C3-C4-C5 105°; C4-C5-C6-C7 176° | 2.08 |
| 5 | C1-C2-C3-C4 119°; C2-C3-C4-C5 -102°; C4-C5-C6-C7 -178° | 3.24 |